Computed conformers of COC(=O)[C@H](OC(F)(F)F)c1ccccc1 (isolated molecules, atoms numbered as in the SMILES, hydrogens last, from a machine-learned potential, ±0.4 kJ/mol):

{"conformer": "1", "shape": "C1-O2-C3-O4 2°; O2-C3-C5-O6 -156°; C3-C5-O6-C7 87°; C5-O6-C7-F8 -54°; C3-C5-C11-C12 68°", "delta_e_kj_per_mol": 0.0}
{"conformer": "2", "shape": "C1-O2-C3-O4 1°; O2-C3-C5-O6 32°; C3-C5-O6-C7 82°; C5-O6-C7-F8 -175°; C3-C5-C11-C12 -93°", "delta_e_kj_per_mol": 0.7}
{"conformer": "3", "shape": "C1-O2-C3-O4 1°; O2-C3-C5-O6 34°; C3-C5-O6-C7 82°; C5-O6-C7-F8 -56°; C3-C5-C11-C12 -101°", "delta_e_kj_per_mol": 0.9}
{"conformer": "4", "shape": "C1-O2-C3-O4 -2°; O2-C3-C5-O6 -26°; C3-C5-O6-C7 -77°; C5-O6-C7-F8 159°; C3-C5-C11-C12 -149°", "delta_e_kj_per_mol": 16.9}